Computed vibrations of O=C(O)[C@@H]1CCC[C@@]2(Cl)SC[C@@H](S)[C@]12O, C9H13ClO3S2 (isolated molecules, harmonic):

Vibrational wavenumbers, cm⁻¹: 70, 90, 98, 121, 155, 165, 206, 236, 253, 266, 286, 317, 333, 339, 358, 382, 421, 431, 451, 492, 501, 530, 586, 615, 641, 657, 714, 722, 769, 795, 836, 858, 877, 880, 921, 961, 988, 994, 1026, 1049, 1069, 1089, 1123, 1142, 1164, 1177, 1181, 1222, 1246, 1256, 1287, 1307, 1317, 1325, 1346, 1368, 1377, 1386, 1392, 1404, 1480, 1494, 1494, 1504, 1802, 2699, 3043, 3058, 3062, 3076, 3085, 3104, 3114, 3127, 3136, 3151, 3704, 3765
Zero-point energy: 136.5 kcal/mol
Entropy at 298.15 K (vibrations below 60 cm^-1 counted as 60): 495.4 J/(mol K)
Rotational constants (GHz): 0.559, 0.497, 0.377